**Computed reaction thermochemistry (gas phase, 298.15 K, ±3 kJ/mol)**

| reaction | type | heat of reaction (kJ/mol) |
| --- | --- | --- |
| O=[N+]([O-])CC=CBr + C=CC=C → O=[N+]([O-])CC1CC=CCC1Br | Diels-Alder reaction with 1,3-butadiene | -188.2 |
| O=[N+]([O-])CC=CC1CC1 + 3 [H][H] → NCC=CC1CC1 + 2 O | reduction of the nitro group with hydrogen | -430.3 |